# Conformers (calculated, gas phase, atoms numbered as in the SMILES, hydrogens last, from a machine-learned potential, ±0.4 kJ/mol)

## C=CC[C@H](O)[C@H](O)C(C)C

conformer	shape	relative energy (kJ/mol)
1	C1-C2-C3-C4 106°; C2-C3-C4-O5 -59°; C3-C4-O5-H17 41°; C3-C4-C6-O7 65°; C4-C6-O7-H19 47°; hydrogen bond O7-H···O5 2.16 Å	0.0
2	C1-C2-C3-C4 -107°; C2-C3-C4-O5 -55°; C3-C4-O5-H17 63°; C3-C4-C6-O7 65°; C4-C6-O7-H19 48°; hydrogen bond O7-H···O5 2.17 Å	7.7
3	C1-C2-C3-C4 -106°; C2-C3-C4-O5 55°; C3-C4-O5-H17 -24°; C3-C4-C6-O7 71°; C4-C6-O7-H19 54°	8.9
4	C1-C2-C3-C4 -101°; C2-C3-C4-O5 62°; C3-C4-O5-H17 -43°; C3-C4-C6-O7 -56°; C4-C6-O7-H19 -179°	10.9
5	C1-C2-C3-C4 106°; C2-C3-C4-O5 -61°; C3-C4-O5-H17 43°; C3-C4-C6-O7 -64°; C4-C6-O7-H19 88°	11.3

## C=C[C@H](N)C(=O)OCCc1ccccc1

conformer	shape	relative energy (kJ/mol)
1	C1-C2-C3-N4 -5°; C2-C3-N4-H20 173°; C2-C3-C5-O6 113°; C3-C5-O7-C8 177°; C5-O7-C8-C9 -81°	0.0
2	C1-C2-C3-N4 -5°; C2-C3-N4-H20 175°; C2-C3-C5-O6 116°; C3-C5-O7-C8 180°; C5-O7-C8-C9 83°	0.7
3	C1-C2-C3-N4 -5°; C2-C3-N4-H20 175°; C2-C3-C5-O6 114°; C3-C5-O7-C8 -179°; C5-O7-C8-C9 172°	2.0
4	C1-C2-C3-N4 -123°; C2-C3-N4-H20 -83°; C2-C3-C5-O6 95°; C3-C5-O7-C8 174°; C5-O7-C8-C9 -168°	3.3
5	C1-C2-C3-N4 -123°; C2-C3-N4-H20 -63°; C2-C3-C5-O6 -103°; C3-C5-O7-C8 -177°; C5-O7-C8-C9 77°	5.4

## OCCNc1ccccc1

conformer	shape	relative energy (kJ/mol)
1	H11-O1-C2-C3 -50°; O1-C2-C3-N4 57°; C2-C3-N4-C5 91°; C3-N4-C5-C6 -17°	0.0
2	H11-O1-C2-C3 -175°; O1-C2-C3-N4 60°; C2-C3-N4-C5 -177°; C3-N4-C5-C6 -20°	0.5
3	H11-O1-C2-C3 -69°; O1-C2-C3-N4 -57°; C2-C3-N4-C5 171°; C3-N4-C5-C6 -162°	0.5
4	H11-O1-C2-C3 -57°; O1-C2-C3-N4 57°; C2-C3-N4-C5 -114°; C3-N4-C5-C6 33°	2.5

## CSCSC(=O)C[S@](C)=O

conformer	shape	relative energy (kJ/mol)
1	C1-S2-C3-S4 -66°; S2-C3-S4-C5 105°; C3-S4-C5-O6 5°; S4-C5-C7-S8 103°; C5-C7-S8-C9 69°	0.0
2	C1-S2-C3-S4 66°; S2-C3-S4-C5 -104°; C3-S4-C5-O6 -3°; S4-C5-C7-S8 -103°; C5-C7-S8-C9 -78°	4.3
3	C1-S2-C3-S4 -68°; S2-C3-S4-C5 105°; C3-S4-C5-O6 0°; S4-C5-C7-S8 -103°; C5-C7-S8-C9 -76°	5.6
4	C1-S2-C3-S4 66°; S2-C3-S4-C5 -104°; C3-S4-C5-O6 1°; S4-C5-C7-S8 99°; C5-C7-S8-C9 64°	6.4

## N#CC[P@H]CC(N)=O

conformer	shape	relative energy (kJ/mol)
1	C2-C3-P4-C5 -59°; C3-P4-C5-C6 -47°; P4-C5-C6-N7 109°; C5-C6-N7-H14 -175°	0.0
2	C2-C3-P4-C5 41°; C3-P4-C5-C6 65°; P4-C5-C6-N7 -113°; C5-C6-N7-H14 5°	1.3
3	C2-C3-P4-C5 43°; C3-P4-C5-C6 -114°; P4-C5-C6-N7 100°; C5-C6-N7-H14 -11°; hydrogen bond N7-H···N1 2.27 Å	4.2

## CSc1coc2c1[C@](F)(C(C)C)C2

conformer	shape	relative energy (kJ/mol)
1	C1-S2-C3-C4 133°; C7-C8-C10-C11 -172°	0.0
2	C1-S2-C3-C4 132°; C7-C8-C10-C11 -51°	0.9
3	C1-S2-C3-C4 131°; C7-C8-C10-C11 -167°	3.7
4	C1-S2-C3-C4 -2°; C7-C8-C10-C11 -172°	3.9
5	C1-S2-C3-C4 0°; C7-C8-C10-C11 -50°	4.7